Computed reaction enthalpies from bond strengths (isolated molecules, 298.15 K, bond dissociation enthalpies in kcal/mol, machine-learned potential, ±0.5 kcal/mol):

CCOCC(=O)OC + chlorine, ClCl → hydrogen chloride, Cl + COC(=O)COC(C)Cl: ΔH -35.2 kcal/mol
  broken: H-C in CCOCC(=O)OC 95.7, Cl-Cl in chlorine, ClCl 57.8
  formed: H-Cl in hydrogen chloride, Cl 103.0, C-Cl in COC(=O)COC(C)Cl 85.7

CCOCC(N)=O + hydrogen chloride, Cl → NC(=O)COCCl + methane, C: ΔH 3.5 kcal/mol
  broken: C-C in CCOCC(N)=O 88.3, Cl-H in hydrogen chloride, Cl 103.0
  formed: C-Cl in NC(=O)COCCl 83.1, C-H in methane, C 104.7

CCOCC1CC1 + chloromethane, CCl → methane, C + CC(Cl)OCC1CC1: ΔH -10.9 kcal/mol
  broken: H-C in CCOCC1CC1 95.0, C-Cl in chloromethane, CCl 83.6
  formed: H-C in methane, C 104.7, C-Cl in CC(Cl)OCC1CC1 84.8

CCOCC=O + methane, C → CCCOCC=O + hydrogen, [H][H]: ΔH 12.7 kcal/mol
  broken: C-H in CCOCC=O 102.7, C-H in methane, C 104.7
  formed: C-C in CCCOCC=O 90.6, H-H in hydrogen, [H][H] 104.1

CCOCCN + hydrogen, [H][H] → ethylamine, CCN + ethanol, CCO: ΔH -15.2 kcal/mol
  broken: C-O in CCOCCN 87.2, H-H in hydrogen, [H][H] 104.1
  formed: C-H in ethylamine, CCN 101.7, O-H in ethanol, CCO 104.8

CCOCCO + hydrogen peroxide, OO → ethylene glycol, OCCO + CCOO: ΔH -2.0 kcal/mol
  broken: C-O in CCOCCO 87.7, O-O in hydrogen peroxide, OO 50.1
  formed: C-O in ethylene glycol, OCCO 95.7, O-O in CCOO 44.1

CCOCOC + water, O → COCOC(C)O + hydrogen, [H][H]: ΔH 9.7 kcal/mol
  broken: C-H in CCOCOC 95.6, O-H in water, O 118.6
  formed: C-O in COCOC(C)O 100.4, H-H in hydrogen, [H][H] 104.1